**Effects of one substituent, calculated (isolated molecules, 298.15 K, from a machine-learned potential, ±0.5 kcal/mol)**

Bond dissociation enthalpy:

| substituent | molecule | product | bond dissociation enthalpy (kcal/mol) |
| --- | --- | --- | --- |
| H | CSCS(C)=O | C[S] + [CH2]S(C)=O | 73.4 |
| chloromethyl | CS(=O)CSCCCl | [CH2]S(C)=O + [S]CCCl | 74.3 |
| phenoxy | CS(=O)CSCOc1ccccc1 | [CH2]S(C)=O + [S]COc1ccccc1 | 74.6 |
| trifluoromethyl | CS(=O)CSCC(F)(F)F | [CH2]S(C)=O + FC(F)(F)C[S] | 75.5 |
| 4-fluorophenyl | CS(=O)CSCc1ccc(F)cc1 | [CH2]S(C)=O + Fc1ccc(C[S])cc1 | 77.6 |
| dihydroxyboryl | CS(=O)CSCB(O)O | [CH2]S(C)=O + OB(O)C[S] | 77.8 |

Proton affinity:

| substituent | molecule | product | proton affinity (kcal/mol) |
| --- | --- | --- | --- |
| trifluoromethyl | O=C(O)C(O)C(=O)OCC(F)(F)F | O=C(O)C(O)C(=O)[OH+]CC(F)(F)F | 173.4 |
| fluoro | O=C(O)C(O)C(=O)OCF | O=C(O)C(O)C(=O)[OH+]CF | 174.4 |
| bromo | O=C(O)C(O)C(=O)OCBr | O=C(O)C(O)C(=O)[OH+]CBr | 175.7 |
| mercapto | O=C(O)C(O)C(=O)OCS | O=C(O)C(O)C(=O)[OH+]CS | 179.7 |
| isopropyl | CC(C)COC(=O)C(O)C(=O)O | CC(C)C[OH+]C(=O)C(O)C(=O)O | 180.6 |
| carboxy | O=C(O)COC(=O)C(O)C(=O)O | O=C(O)C[OH+]C(=O)C(O)C(=O)O | 181.6 |
| formyl | O=CCOC(=O)C(O)C(=O)O | O=CC[OH+]C(=O)C(O)C(=O)O | 181.7 |
| vinyl | C=CCOC(=O)C(O)C(=O)O | C=CC[OH+]C(=O)C(O)C(=O)O | 183.7 |
| acetoxy | CC(=O)OCOC(=O)C(O)C(=O)O | CC(=O)OC[OH+]C(=O)C(O)C(=O)O | 184.6 |
| methoxycarbonyl | COC(=O)COC(=O)C(O)C(=O)O | COC(=O)C[OH+]C(=O)C(O)C(=O)O | 185.3 |
| cyclopropyl | O=C(O)C(O)C(=O)OCC1CC1 | O=C(O)C(O)C(=O)[OH+]CC1CC1 | 186.0 |
| hydroxymethyl | O=C(O)C(O)C(=O)OCCO | O=C(O)C(O)C(=O)[OH+]CCO | 186.0 |